Vibrations, computed (gas phase, harmonic)

O/C=C\[C@@H]1C[C@@H]1c1ccncc1, C10H11NO:

Vibrational wavenumbers, cm⁻¹: 39, 43, 104, 147, 202, 222, 300, 367, 388, 411, 476, 537, 560, 626, 677, 697, 750, 754, 768, 829, 843, 868, 879, 937, 957, 978, 1002, 1003, 1011, 1048, 1074, 1082, 1094, 1115, 1140, 1151, 1197, 1233, 1241, 1247, 1284, 1353, 1361, 1378, 1420, 1447, 1451, 1498, 1538, 1606, 1649, 1707, 3133, 3140, 3169, 3170, 3173, 3190, 3190, 3208, 3223, 3233, 3791
Zero-point energy: 119.1 kcal/mol
Entropy at 298.15 K (vibrations below 60 cm^-1 counted as 60): 422.9 J/(mol K)
Rotational constants (GHz): 2.076, 0.549, 0.484

COCc1ccc(SC)[nH]1, C7H11NOS:

Vibrational wavenumbers, cm⁻¹: 35, 56, 85, 114, 132, 154, 207, 246, 301, 342, 396, 452, 503, 544, 641, 663, 719, 752, 795, 863, 941, 965, 974, 993, 1007, 1019, 1057, 1137, 1150, 1186, 1220, 1251, 1287, 1307, 1351, 1386, 1416, 1459, 1473, 1480, 1490, 1493, 1496, 1501, 1517, 1611, 3003, 3018, 3050, 3065, 3090, 3146, 3146, 3152, 3244, 3262, 3657
Zero-point energy: 108.6 kcal/mol
Entropy at 298.15 K (vibrations below 60 cm^-1 counted as 60): 439.8 J/(mol K)
Rotational constants (GHz): 2.455, 0.579, 0.541